## Isomers, computed (isolated molecules, 298.15 K, machine-learned potential, ±1 kJ/mol)

### C13H23NS

{"isomer": "C1CC[C@H]2[C@H](CC[C@@H]3CNC[C@@H]32)CSC1", "enthalpy_above_the_lowest_of_these_kj_per_mol": 0.0}
{"isomer": "C1CC[C@H]2[C@H](CC[C@@H]3CNC[C@H]32)CSC1", "enthalpy_above_the_lowest_of_these_kj_per_mol": 1.5}
{"isomer": "C1CC[C@H]2[C@@H](CC[C@H]3CNC[C@@H]32)CSC1", "enthalpy_above_the_lowest_of_these_kj_per_mol": 1.9}
{"isomer": "C1CC[C@H]2[C@H](CC[C@H]3CNC[C@H]32)CSC1", "enthalpy_above_the_lowest_of_these_kj_per_mol": 12.8}

### C6H7NO4

{"isomer": "C=CO[C@H](/C=C/C=O)[N+](=O)[O-]", "enthalpy_above_the_lowest_of_these_kj_per_mol": 0.0}
{"isomer": "C=CO[C@H](/C=C\\C=O)[N+](=O)[O-]", "enthalpy_above_the_lowest_of_these_kj_per_mol": 10.1}

### C14H13N3O3

{"isomer": "O=[N+]([O-])CCOc1cccc(/N=C/c2ccncc2)c1", "enthalpy_above_the_lowest_of_these_kj_per_mol": 0.0}
{"isomer": "O=[N+]([O-])CCOc1cccc(/N=C\\c2ccncc2)c1", "enthalpy_above_the_lowest_of_these_kj_per_mol": 17.0}

### C13H13F

{"isomer": "C#C[C@H]1CC[C@@H](c2ccc(F)cc2)C1", "enthalpy_above_the_lowest_of_these_kj_per_mol": 0.0}
{"isomer": "C#C[C@H]1CC[C@H](c2ccc(F)cc2)C1", "enthalpy_above_the_lowest_of_these_kj_per_mol": 1.8}

### C8H10BrClF3NO3S2

{"isomer": "COC/C(=N/O)[C@@]1(OC(F)(F)F)S[C@@H](Br)C[C@@H](Cl)S1", "enthalpy_above_the_lowest_of_these_kj_per_mol": 0.0}
{"isomer": "COC/C(=N/O)[C@]1(OC(F)(F)F)S[C@H](Cl)C[C@@H](Br)S1", "enthalpy_above_the_lowest_of_these_kj_per_mol": 7.3}
{"isomer": "COC/C(=N/O)[C@]1(OC(F)(F)F)S[C@@H](Cl)C[C@H](Br)S1", "enthalpy_above_the_lowest_of_these_kj_per_mol": 12.1}
{"isomer": "COC/C(=N/O)[C@]1(OC(F)(F)F)S[C@@H](Br)C[C@@H](Cl)S1", "enthalpy_above_the_lowest_of_these_kj_per_mol": 18.3}

### C12H15NO

{"isomer": "C(=C\\c1ccncc1)/OCC1CCC1", "enthalpy_above_the_lowest_of_these_kj_per_mol": 0.0}
{"isomer": "C(=C/c1ccncc1)/OCC1CCC1", "enthalpy_above_the_lowest_of_these_kj_per_mol": 0.5}

### C6H6F3NO3

{"isomer": "NC(=O)[C@H]1C[C@H](C(F)(F)F)OC1=O", "enthalpy_above_the_lowest_of_these_kj_per_mol": 0.0}
{"isomer": "NC(=O)[C@H]1C[C@@H](C(F)(F)F)OC1=O", "enthalpy_above_the_lowest_of_these_kj_per_mol": 3.6}

### C4H7FOS

{"isomer": "O[C@H](S)/C=C/CF", "enthalpy_above_the_lowest_of_these_kj_per_mol": 0.0}
{"isomer": "O[C@H](S)/C=C\\CF", "enthalpy_above_the_lowest_of_these_kj_per_mol": 10.1}